# Computed conformers (gas phase, atoms numbered as in the SMILES, hydrogens last, ±0.4 kJ/mol)

## COc1ccc(/C(O)=C/C(C)=O)cc1

{"conformer": "1", "shape": "C1-O2-C3-C4 -1°; C5-C6-C7-O8 -9°; C6-C7-O8-H20 180°; C7-C9-C10-C11 179°; hydrogen bond O8-H···O12 1.59 Å", "energy_above_the_lowest_kj_per_mol": 0.00}
{"conformer": "2", "shape": "C1-O2-C3-C4 1°; C5-C6-C7-O8 166°; C6-C7-O8-H20 180°; C7-C9-C10-C11 178°; hydrogen bond O8-H···O12 1.61 Å", "energy_above_the_lowest_kj_per_mol": 0.39}
{"conformer": "3", "shape": "C1-O2-C3-C4 1°; C5-C6-C7-O8 165°; C6-C7-O8-H20 179°; C7-C9-C10-C11 179°; hydrogen bond O8-H···O12 1.60 Å", "energy_above_the_lowest_kj_per_mol": 0.69}
{"conformer": "4", "shape": "C1-O2-C3-C4 180°; C5-C6-C7-O8 -13°; C6-C7-O8-H20 179°; C7-C9-C10-C11 179°; hydrogen bond O8-H···O12 1.59 Å", "energy_above_the_lowest_kj_per_mol": 0.90}

## COc1ccc(/C(O)=C\C(C)=O)cc1

{"conformer": "1", "shape": "C1-O2-C3-C4 2°; C5-C6-C7-O8 132°; C6-C7-O8-H20 -11°; C7-C9-C10-C11 -172°", "energy_above_the_lowest_kj_per_mol": 0.00}
{"conformer": "2", "shape": "C1-O2-C3-C4 0°; C5-C6-C7-O8 46°; C6-C7-O8-H20 11°; C7-C9-C10-C11 174°", "energy_above_the_lowest_kj_per_mol": 0.56}
{"conformer": "3", "shape": "C1-O2-C3-C4 1°; C5-C6-C7-O8 130°; C6-C7-O8-H20 175°; C7-C9-C10-C11 -19°", "energy_above_the_lowest_kj_per_mol": 2.00}
{"conformer": "4", "shape": "C1-O2-C3-C4 179°; C5-C6-C7-O8 55°; C6-C7-O8-H20 12°; C7-C9-C10-C11 17°", "energy_above_the_lowest_kj_per_mol": 3.87}
{"conformer": "5", "shape": "C1-O2-C3-C4 179°; C5-C6-C7-O8 116°; C6-C7-O8-H20 -10°; C7-C9-C10-C11 -12°", "energy_above_the_lowest_kj_per_mol": 4.29}

## C[C@@H](CC(=O)O)C(N)=O

{"conformer": "1", "shape": "C1-C2-C3-C4 -164°; C2-C3-C4-O5 8°; C3-C4-O6-H16 -179°; C1-C2-C7-N8 144°; C2-C7-N8-H17 170°; hydrogen bond N8-H···O5 2.21 Å", "energy_above_the_lowest_kj_per_mol": 0.00}
{"conformer": "2", "shape": "C1-C2-C3-C4 40°; C2-C3-C4-O5 -117°; C3-C4-O6-H16 -4°; C1-C2-C7-N8 83°; C2-C7-N8-H17 0°; hydrogen bond O6-H···O9 1.71 Å", "energy_above_the_lowest_kj_per_mol": 5.01}
{"conformer": "3", "shape": "C1-C2-C3-C4 -71°; C2-C3-C4-O5 -14°; C3-C4-O6-H16 178°; C1-C2-C7-N8 93°; C2-C7-N8-H17 -174°", "energy_above_the_lowest_kj_per_mol": 7.59}
{"conformer": "4", "shape": "C1-C2-C3-C4 53°; C2-C3-C4-O5 13°; C3-C4-O6-H16 -178°; C1-C2-C7-N8 -53°; C2-C7-N8-H17 -174°; hydrogen bond N8-H···O5 2.01 Å", "energy_above_the_lowest_kj_per_mol": 8.97}
{"conformer": "5", "shape": "C1-C2-C3-C4 180°; C2-C3-C4-O5 -164°; C3-C4-O6-H16 -180°; C1-C2-C7-N8 93°; C2-C7-N8-H17 20°", "energy_above_the_lowest_kj_per_mol": 11.13}

## O=S(=O)(Nc1ccccn1)c1nnc(C(F)F)s1

{"conformer": "1", "shape": "O1-S2-N4-C5 170°; S2-N4-C5-C6 42°; O1-S2-C11-N12 -58°; N13-C14-C15-F16 -121°", "energy_above_the_lowest_kj_per_mol": 0.00}
{"conformer": "2", "shape": "O1-S2-N4-C5 55°; S2-N4-C5-C6 -40°; O1-S2-C11-N12 -168°; N13-C14-C15-F16 111°", "energy_above_the_lowest_kj_per_mol": 0.08}
{"conformer": "3", "shape": "O1-S2-N4-C5 171°; S2-N4-C5-C6 43°; O1-S2-C11-N12 -51°; N13-C14-C15-F16 -121°", "energy_above_the_lowest_kj_per_mol": 0.19}
{"conformer": "4", "shape": "O1-S2-N4-C5 174°; S2-N4-C5-C6 26°; O1-S2-C11-N12 173°; N13-C14-C15-F16 -124°", "energy_above_the_lowest_kj_per_mol": 1.25}
{"conformer": "5", "shape": "O1-S2-N4-C5 173°; S2-N4-C5-C6 38°; O1-S2-C11-N12 177°; N13-C14-C15-F16 -123°", "energy_above_the_lowest_kj_per_mol": 1.26}

## COC(=O)OB(O)[C@@]1(C)NCO[C@@H]1O

{"conformer": "1", "shape": "C1-O2-C3-O4 0°; O2-C3-O5-B6 178°; C3-O5-B6-O7 -1°; O5-B6-O7-H18 1°; O5-B6-C8-C9 -111°; hydrogen bond O7-H···O4 1.86 Å", "energy_above_the_lowest_kj_per_mol": 0.00}
{"conformer": "2", "shape": "C1-O2-C3-O4 180°; O2-C3-O5-B6 178°; C3-O5-B6-O7 1°; O5-B6-O7-H18 0°; O5-B6-C8-C9 -157°; hydrogen bond O7-H···O4 1.85 Å", "energy_above_the_lowest_kj_per_mol": 17.76}
{"conformer": "3", "shape": "C1-O2-C3-O4 0°; O2-C3-O5-B6 1°; C3-O5-B6-O7 0°; O5-B6-O7-H18 -1°; O5-B6-C8-C9 66°", "energy_above_the_lowest_kj_per_mol": 19.40}
{"conformer": "4", "shape": "C1-O2-C3-O4 0°; O2-C3-O5-B6 -145°; C3-O5-B6-O7 -158°; O5-B6-O7-H18 3°; O5-B6-C8-C9 43°; hydrogen bond N10-H···O7 2.19 Å", "energy_above_the_lowest_kj_per_mol": 22.44}

## COC(=O)OB(O)[C@@]1(C)NCO[C@H]1O

{"conformer": "1", "shape": "C1-O2-C3-O4 0°; O2-C3-O5-B6 -178°; C3-O5-B6-O7 -4°; O5-B6-O7-H18 3°; O5-B6-C8-C9 53°; hydrogen bond O7-H···O4 1.88 Å", "energy_above_the_lowest_kj_per_mol": 0.00}
{"conformer": "2", "shape": "C1-O2-C3-O4 1°; O2-C3-O5-B6 151°; C3-O5-B6-O7 171°; O5-B6-O7-H18 178°; O5-B6-C8-C9 93°; hydrogen bond O7-H···N10 2.28 Å", "energy_above_the_lowest_kj_per_mol": 14.83}
{"conformer": "3", "shape": "C1-O2-C3-O4 -3°; O2-C3-O5-B6 -110°; C3-O5-B6-O7 -174°; O5-B6-O7-H18 -161°; O5-B6-C8-C9 -78°; hydrogen bond O7-H···O14 2.06 Å", "energy_above_the_lowest_kj_per_mol": 27.34}